Bond dissociation enthalpies, computed (gas phase, 298.15 K, some bonds left out, from a machine-learned potential, ±2 kJ/mol):

ClCOCOc1ccccc1

bond: radicals formed; bond dissociation enthalpy (kJ/mol)
C-O: [CH2]OCCl + phenoxy radical, [O]c1ccccc1; 295
C-Cl: chlorine atom, [Cl] + [CH2]OCOc1ccccc1; 351
C-O: [CH2]Cl + [O]COc1ccccc1; 360
C-O: [O]CCl + [CH2]Oc1ccccc1; 372
C-H: Cl[CH]OCOc1ccccc1 + hydrogen atom, [H]; 410
C-H: ClCO[CH]Oc1ccccc1 + hydrogen atom, [H]; 414
C-O: [O]COCCl + phenyl radical, [c]1ccccc1; 418
C-H: ClCOCOc1c[c]ccc1 + hydrogen atom, [H]; 471
C-H: ClCOCOc1[c]cccc1 + hydrogen atom, [H]; 473
C-H: ClCOCOc1cc[c]cc1 + hydrogen atom, [H]; 475

CC(=O)Oc1cc(N(C)C)ccn1

C-N: C[N]c1ccnc(OC(C)=O)c1 + methyl radical, [CH3]; 315
C-O: acetyl radical, C[C]=O + CN(C)c1ccnc([O])c1; 339
C-H: [CH2]N(C)c1ccnc(OC(C)=O)c1 + hydrogen atom, [H]; 381
C-C: methyl radical, [CH3] + CN(C)c1ccnc(O[C]=O)c1; 383
C-N: CC(=O)Oc1c[c]ccn1 + C[N]C; 410
C-H: [CH2]C(=O)Oc1cc(N(C)C)ccn1 + hydrogen atom, [H]; 413
C-O: CC([O])=O + CN(C)c1c[c]ncc1; 413
C-H: CC(=O)Oc1cc(N(C)C)c[c]n1 + hydrogen atom, [H]; 452
C-H: CC(=O)Oc1[c]c(N(C)C)ccn1 + hydrogen atom, [H]; 468
C-H: CC(=O)Oc1cc(N(C)C)[c]cn1 + hydrogen atom, [H]; 473

COC(=O)CNCSC

C-S: [CH2]NCC(=O)OC + C[S]; 286
C-S: COC(=O)CNC[S] + methyl radical, [CH3]; 313
C-N: COC(=O)C[NH] + [CH2]SC; 326
C-N: [CH2]C(=O)OC + CSC[NH]; 339
C-H: COC(=O)[CH]NCSC + hydrogen atom, [H]; 341
C-C: CO[C]=O + [CH2]NCSC; 369
C-H: COC(=O)CN[CH]SC + hydrogen atom, [H]; 382
C-H: [CH2]SCNCC(=O)OC + hydrogen atom, [H]; 396
N-H: COC(=O)C[N]CSC + hydrogen atom, [H]; 414
C-H: [CH2]OC(=O)CNCSC + hydrogen atom, [H]; 417
C-O: methoxy radical, C[O] + CSCNC[C]=O; 421

CSC(N)C(=O)OCC(N)=O

C-S: C[S] + N[CH]C(=O)OCC(N)=O; 236
C-N: CS[CH]C(=O)OCC(N)=O + amino radical, [NH2]; 317
C-S: methyl radical, [CH3] + NC(=O)COC(=O)C(N)[S]; 322
C-H: CS[C](N)C(=O)OCC(N)=O + hydrogen atom, [H]; 344
C-C: CS[CH]N + NC(=O)CO[C]=O; 361
C-C: [CH2]OC(=O)C(N)SC + N[C]=O; 370
C-H: [CH2]SC(N)C(=O)OCC(N)=O + hydrogen atom, [H]; 399
C-H: CSC(N)C(=O)O[CH]C(N)=O + hydrogen atom, [H]; 407
C-O: CSC(N)[C]=O + NC(=O)C[O]; 422
C-N: CSC(N)C(=O)OC[C]=O + amino radical, [NH2]; 427
N-H: CSC([NH])C(=O)OCC(N)=O + hydrogen atom, [H]; 435
N-H: CSC(N)C(=O)OCC([NH])=O + hydrogen atom, [H]; 483

CSCC(=S)OCc1ccc(F)cc1

C-O: CSCC([O])=S + [CH2]c1ccc(F)cc1; 198
C-S: C[S] + [CH2]C(=S)OCc1ccc(F)cc1; 262
C-S: methyl radical, [CH3] + Fc1ccc(COC(=S)C[S])cc1; 314
C-C: [CH2]SC + Fc1ccc(CO[C]=S)cc1; 342
C-H: CS[CH]C(=S)OCc1ccc(F)cc1 + hydrogen atom, [H]; 348
C-H: CSCC(=S)O[CH]c1ccc(F)cc1 + hydrogen atom, [H]; 363
C-H: [CH2]SCC(=S)OCc1ccc(F)cc1 + hydrogen atom, [H]; 394
C-O: CSC[C]=S + [O]Cc1ccc(F)cc1; 402
C-C: [CH2]OC(=S)CSC + Fc1cc[c]cc1; 429
C-H: CSCC(=S)OCc1[c]cc(F)cc1 + hydrogen atom, [H]; 471
C-H: CSCC(=S)OCc1c[c]c(F)cc1 + hydrogen atom, [H]; 480
C-F: CSCC(=S)OCc1cc[c]cc1 + fluorine atom, [F]; 530

O=CCOC(=O)O

C-O: [CH2]C=O + [O]C(=O)O; 335
C-C: formyl radical, [CH]=O + [CH2]OC(=O)O; 339
C-H: O=C[CH]OC(=O)O + hydrogen atom, [H]; 372
C-H: O=[C]COC(=O)O + hydrogen atom, [H]; 375
C-O: [O]CC=O + O=[C]O; 423
O-H: [O]C(=O)OCC=O + hydrogen atom, [H]; 465
C-O: O=[C]OCC=O + hydroxyl radical, [OH]; 473